# Conformers (calculated, isolated molecules, atoms numbered as in the SMILES, hydrogens last, from a machine-learned potential, ±0.4 kJ/mol)

## O=C(/C=C/O)OC[N+](=O)[O-]

conformer  shape                                                                                 ΔE (kJ/mol)
1          O1-C2-C3-C4 -1°; C3-C4-O5-H13 1°; O1-C2-O6-C7 5°; C2-O6-C7-N8 80°; O6-C7-N8-O9 -3°    0.0
2          O1-C2-C3-C4 -176°; C3-C4-O5-H13 0°; O1-C2-O6-C7 6°; C2-O6-C7-N8 80°; O6-C7-N8-O9 -4°  1.7
3          O1-C2-C3-C4 -2°; C3-C4-O5-H13 179°; O1-C2-O6-C7 3°; C2-O6-C7-N8 79°; O6-C7-N8-O9 -3°  2.5

## O=C(/C=C\O)OC[N+](=O)[O-]

conformer  shape                                                                                                                ΔE (kJ/mol)
1          O1-C2-C3-C4 -1°; C3-C4-O5-H13 0°; O1-C2-O6-C7 5°; C2-O6-C7-N8 79°; O6-C7-N8-O9 -4°; hydrogen bond O5-H···O1 1.79 Å   0.0
2          O1-C2-C3-C4 176°; C3-C4-O5-H13 -1°; O1-C2-O6-C7 -5°; C2-O6-C7-N8 -80°; O6-C7-N8-O9 -179°                             18.0
3          O1-C2-C3-C4 0°; C3-C4-O5-H13 0°; O1-C2-O6-C7 0°; C2-O6-C7-N8 -179°; O6-C7-N8-O9 90°; hydrogen bond O5-H···O1 1.78 Å  18.5

## Cl[C@H]1C=C[C@H](C2CC2)C=C1

conformer  shape             ΔE (kJ/mol)
1          C4-C5-C6-C7 83°   0.0
2          C4-C5-C6-C7 -45°  5.7

## CN([C@@H]1CCCCN1)[C@@H]1CCC[C@@H]2CCCO[C@@H]21

conformer  shape                                                                 ΔE (kJ/mol)
1          C1-N2-C3-C4 -58°; C1-N2-C9-C10 55°                                    0.0
2          C1-N2-C3-C4 -177°; C1-N2-C9-C10 52°; hydrogen bond N8-H···O17 2.15 Å  4.6
3          C1-N2-C3-C4 -172°; C1-N2-C9-C10 45°; hydrogen bond N8-H···O17 2.22 Å  7.3
4          C1-N2-C3-C4 57°; C1-N2-C9-C10 -66°                                    10.6
5          C1-N2-C3-C4 85°; C1-N2-C9-C10 -165°; hydrogen bond N8-H···O17 2.06 Å  11.1

## CN([C@@H]1CCCCN1)[C@@H]1CCC[C@@H]2CCCO[C@H]21

conformer  shape                                                                                                                                                                                                     ΔE (kJ/mol)
1          C1-N2-C3-C4 -86°; C1-N2-C9-C10 75°; N2 on C3 equatorial; N2 on C9 equatorial; C14 on C13 equatorial; O17 on C18 equatorial; C12 on C13 equatorial; C9 on C18 equatorial; hydrogen bond N8-H···O17 2.16 Å  0.0
2          C1-N2-C3-C4 51°; C1-N2-C9-C10 139°; N2 on C3 equatorial; N2 on C9 equatorial; C14 on C13 equatorial; O17 on C18 equatorial; C12 on C13 equatorial; C9 on C18 equatorial                                   7.6
3          C1-N2-C3-C4 -97°; C1-N2-C9-C10 -160°; N2 on C3 equatorial; N2 on C9 equatorial; C14 on C13 equatorial; O17 on C18 equatorial; C12 on C13 equatorial; C9 on C18 equatorial                                 13.6
4          C1-N2-C3-C4 -172°; C1-N2-C9-C10 -87°; N2 on C3 equatorial; N2 on C9 equatorial; C14 on C13 equatorial; O17 on C18 equatorial; C12 on C13 equatorial; C9 on C18 equatorial                                 20.1
5          C1-N2-C3-C4 53°; C1-N2-C9-C10 133°; N2 on C3 equatorial; N2 on C9 equatorial; C14 on C13 equatorial; O17 on C18 equatorial; C12 on C13 equatorial; C9 on C18 equatorial                                   24.9

## CN[C@@]12C[C@@H](C=O)C[C@]1([C@@H](OC1CC1)C(=O)OC)O2

conformer  shape                                                                                               ΔE (kJ/mol)
1          C1-N2-C3-C4 72°; C4-C5-C6-O7 116°; C8-C9-C10-O11 104°; C9-C10-O11-C12 -58°; C10-O11-C12-C13 -144°   0.0
2          C1-N2-C3-C4 73°; C4-C5-C6-O7 116°; C8-C9-C10-O11 105°; C9-C10-O11-C12 -70°; C10-O11-C12-C13 95°     3.7
3          C1-N2-C3-C4 52°; C4-C5-C6-O7 114°; C8-C9-C10-O11 -62°; C9-C10-O11-C12 -137°; C10-O11-C12-C13 -150°  8.5
4          C1-N2-C3-C4 76°; C4-C5-C6-O7 113°; C8-C9-C10-O11 -47°; C9-C10-O11-C12 -156°; C10-O11-C12-C13 -156°  9.1
5          C1-N2-C3-C4 51°; C4-C5-C6-O7 4°; C8-C9-C10-O11 -60°; C9-C10-O11-C12 -75°; C10-O11-C12-C13 96°       11.8